Relaxed molecules: computed positions (Å); atoms in the order of the SMILES, hydrogens last

{"atoms": ["C", "C", "C", "C", "C", "O", "C", "C", "O", "C", "F", "H", "H", "H", "H", "H", "H", "H", "H", "H", "H", "H"],
 "positions": [[-1.592, 0.195, -2.584], [-0.4, 0.429, -2.032], [0.835, -0.324, -2.428], [-0.217, 1.472, -0.962], [0.289, 0.863, 0.335], [1.384, 1.167, 0.789], [-0.592, -0.1, 0.981], [-0.247, -0.711, 2.13], [-1.085, -1.588, 2.7], [1.055, -0.486, 2.86], [1.053, -1.29, 4.002], [-1.715, -0.553, -3.355], [-2.469, 0.751, -2.283], [1.611, 0.362, -2.771], [1.248, -0.865, -1.575], [0.624, -1.039, -3.22], [0.52, 2.214, -1.27], [-1.167, 1.972, -0.769], [-1.545, -0.338, 0.531], [-0.666, -1.917, 3.505], [1.164, 0.549, 3.169], [1.908, -0.762, 2.247]]}

Bonds of each atom but hydrogen, with their lengths:
C1: C2 1.334, H12 1.081, H13 1.081
C2: C1 1.334, C3 1.500, C4 1.505
C3: C2 1.500, H14 1.091, H15 1.091, H16 1.088
C4: C2 1.505, C5 1.520, H17 1.090, H18 1.091
C5: C4 1.520, O6 1.224, C7 1.456
O6: C5 1.224
C7: C5 1.456, C8 1.346, H19 1.080
C8: C7 1.346, O9 1.340, C10 1.510
O9: C8 1.340, H20 0.965
C10: C8 1.510, F11 1.397, H21 1.086, H22 1.086
F11: C10 1.397

Double bonds: C1=C2, C5=O6, C7=C8

C7=C8 E: C5 and O9 on opposite sides

SMILES: C=C(C)CC(=O)/C=C(/O)CF


{"atoms": ["C", "C", "C", "C", "C", "C", "C", "O", "C", "N", "H", "H", "H", "H", "H", "H", "H", "H", "H", "H", "H"],
 "positions": [[-1.085, -0.506, -3.234], [-0.73, 0.653, -2.665], [-0.484, 0.877, -1.257], [-0.113, 2.04, -0.611], [0.027, 1.741, 0.769], [-0.272, 0.409, 0.932], [-0.323, -0.46, 2.141], [0.319, -1.707, 1.937], [1.72, -1.567, 1.81], [-0.585, -0.1, -0.299], [-1.246, -0.572, -4.299], [-1.227, -1.413, -2.661], [-0.606, 1.53, -3.288], [0.043, 2.991, -1.091], [0.308, 2.419, 1.557], [-1.352, -0.708, 2.401], [0.124, 0.077, 2.984], [1.985, -0.94, 0.956], [2.126, -2.564, 1.67], [2.148, -1.126, 2.715], [-0.777, -1.071, -0.467]]}

Bonds of each atom but hydrogen, with their lengths:
C1: C2 1.339, H11 1.079, H12 1.082
C2: C1 1.339, C3 1.447, H13 1.083
C3: C2 1.447, C4 1.381, N10 1.372
C4: C3 1.381, C5 1.419, H14 1.077
C5: C4 1.419, C6 1.375, H15 1.077
C6: C5 1.375, C7 1.490, N10 1.368
C7: C6 1.490, O8 1.417, H16 1.090, H17 1.095
O8: C7 1.417, C9 1.414
C9: O8 1.414, H18 1.092, H19 1.086, H20 1.094
N10: C3 1.372, C6 1.368, H21 1.004

Double bond: C1=C2
Aromatic bonds: C3:C4, C3:N10, C4:C5, C5:C6, C6:N10

SMILES: C=Cc1ccc(COC)[nH]1